Computed bond strengths of c1noc2c1SCNC2 (isolated molecules, 298.15 K, from a machine-learned potential, ±2 kJ/mol)

bond	radicals formed	bond dissociation enthalpy (kJ/mol)
C-H	[c]1noc2c1SCNC2 + [H] (hydrogen atom)	490.8
C-H	[CH]1NCc2oncc2S1 + [H] (hydrogen atom)	387.3
N-H	c1noc2c1SC[N]C2 + [H] (hydrogen atom)	408.8
C-H	[CH]1NCSc2cnoc21 + [H] (hydrogen atom)	336.3